**Acidities of OCCC1CCOCC1, calculated (gas phase, 298.15 K, ±2 kJ/mol)**

{"ion_formed": "[O-]CCC1CCOCC1", "atom": "O", "deprotonation_enthalpy_kj_per_mol": 1553}